**Tautomers, computed (gas phase, 298.15 K, from a machine-learned potential, ±0.6 kcal/mol)**

tautomer A: tautomer B, ΔH (A to B) (kcal/mol), ΔG (A to B) (kcal/mol)
CN(C)c1ccc2[nH]c(O)nc2c1: CN(C)c1ccc2nc(O)[nH]c2c1, 0.0, 0.0
CN(C)c1ccc2[nH]c(=O)[nH]c2c1: CN(C)c1ccc2nc(O)[nH]c2c1, 11.5, 11.8
CN(C)c1ccc2[nH]cnc2c1: CN(C)c1ccc2nc[nH]c2c1, 0.5, 0.4
CN(C)c1nc2cc(Br)ccc2[nH]1: CN(C)c1nc2ccc(Br)cc2[nH]1, 0.0, 0.0
CN(C)c1nc2cc(C#N)ccc2[nH]1: CN(C)c1nc2ccc(C#N)cc2[nH]1, -0.3, -0.3
CN(C)C1=NC2=CC(C(=O)O)C=CC2=N1: CN(C)c1nc2ccc(C(=O)O)cc2[nH]1, -29.7, -29.2
CN(C)C1=Nc2cc(=C(O)O)ccc2=N1: CN(C)c1nc2ccc(C(=O)O)cc2[nH]1, -35.5, -35.1
CN(C)c1nc2cc(C(=O)O)ccc2[nH]1: CN(C)c1nc2ccc(C(=O)O)cc2[nH]1, -0.6, -0.7
CN(C)c1nc2cc(C(F)(F)F)ccc2[nH]1: CN(C)c1nc2ccc(C(F)(F)F)cc2[nH]1, -0.2, -0.2
CN(C)c1nc2cc(C3CC3)ccc2[nH]1: CN(C)c1nc2ccc(C3CC3)cc2[nH]1, 0.0, 0.0
CN(C)C1=NC2=CC(C=O)C=CC2=N1: CN(C)c1nc2ccc(C=O)cc2[nH]1, -29.8, -29.0
CN(C)c1nc2cc(C=O)ccc2[nH]1: CN(C)c1nc2ccc(C=O)cc2[nH]1, -0.8, -0.8
CN(C)C1=Nc2cc(=CO)ccc2=N1: CN(C)c1nc2ccc(C=O)cc2[nH]1, -22.6, -22.5
CN(C)c1nc2cc(CO)ccc2[nH]1: CN(C)c1nc2ccc(CO)cc2[nH]1, -0.1, -0.2
CN(C)c1nc2cc(Cl)ccc2[nH]1: CN(C)c1nc2ccc(Cl)cc2[nH]1, 0.1, 0.1
CN(C)c1nc2cc(F)ccc2[nH]1: CN(C)c1nc2ccc(F)cc2[nH]1, 0.3, 0.4
CN(C)c1nc2cc(S(C)(=O)=O)ccc2[nH]1: CN(C)c1nc2ccc(S(C)(=O)=O)cc2[nH]1, -0.6, -0.6